Acidities of CN(CC(F)(F)F)C(=O)CCl, computed (gas phase, 298.15 K, ±2 kJ/mol)

ion formed,atom,deprotonation enthalpy (kJ/mol)
CN(CC(F)(F)F)C(=O)[CH-]Cl,C,1502.5